## Calculated bond dissociation enthalpy by substituent (gas phase, 298.15 K, ±0.02 eV)

| substituent | molecule | product | bond dissociation enthalpy (eV) |
| --- | --- | --- | --- |
| dimethylamino | CCc1cc(N(C)C)no1 | CCc1[c]c(N(C)C)no1 + [H] | 5.211 |
| phenyl | CCc1cc(-c2ccccc2)no1 | CCc1[c]c(-c2ccccc2)no1 + [H] | 5.217 |
| ethyl | CCc1cc(CC)on1 | CCc1[c]c(CC)on1 + [H] | 5.234 |
| vinyl | C=Cc1cc(CC)on1 | C=Cc1[c]c(CC)on1 + [H] | 5.241 |
| amino | CCc1cc(N)no1 | CCc1[c]c(N)no1 + [H] | 5.246 |
| aminomethyl | CCc1cc(CN)no1 | CCc1[c]c(CN)no1 + [H] | 5.248 |
| benzyl | CCc1cc(Cc2ccccc2)no1 | CCc1[c]c(Cc2ccccc2)no1 + [H] | 5.256 |
| allyl | C=CCc1cc(CC)on1 | C=CCc1[c]c(CC)on1 + [H] | 5.257 |
| H | CCc1ccno1 | CCc1[c]cno1 + [H] | 5.259 |
| hydroxymethyl | CCc1cc(CO)no1 | CCc1[c]c(CO)no1 + [H] | 5.262 |
| methylthio | CCc1cc(SC)no1 | CCc1[c]c(SC)no1 + [H] | 5.273 |
| acetamido | CCc1cc(NC(C)=O)no1 | CCc1[c]c(NC(C)=O)no1 + [H] | 5.294 |
| bromo | CCc1cc(Br)no1 | CCc1[c]c(Br)no1 + [H] | 5.308 |
| chloro | CCc1cc(Cl)no1 | CCc1[c]c(Cl)no1 + [H] | 5.311 |

| substituent | molecule | product | bond dissociation enthalpy (eV) |
| --- | --- | --- | --- |
| H | CNC(=O)NCN(C)C | CN[C]=O + CN(C)C[NH] | 4.079 |
| acetoxy | CC(=O)OCNC(=O)NCN(C)C | CC(=O)OCN[C]=O + CN(C)C[NH] | 4.121 |
| phenyl | CN(C)CNC(=O)NCc1ccccc1 | CN(C)C[NH] + O=[C]NCc1ccccc1 | 4.152 |
| ethyl | CCCNC(=O)NCN(C)C | CCCN[C]=O + CN(C)C[NH] | 4.160 |
| dimethylamino | CN(C)CNC(=O)NCN(C)C | CN(C)C[NH] + CN(C)CN[C]=O | 4.170 |
| cyclopropyl | CN(C)CNC(=O)NCC1CC1 | CN(C)C[NH] + O=[C]NCC1CC1 | 4.172 |
| methylthio | CSCNC(=O)NCN(C)C | CSCN[C]=O + CN(C)C[NH] | 4.177 |
| tert-butyl | CN(C)CNC(=O)NCC(C)(C)C | CN(C)C[NH] + CC(C)(C)CN[C]=O | 4.182 |
| isopropyl | CC(C)CNC(=O)NCN(C)C | CC(C)CN[C]=O + CN(C)C[NH] | 4.186 |
| formyl | CN(C)CNC(=O)NCC=O | CN(C)C[NH] + O=[C]NCC=O | 4.194 |
| methoxy | COCNC(=O)NCN(C)C | COCN[C]=O + CN(C)C[NH] | 4.196 |
| methoxycarbonyl | COC(=O)CNC(=O)NCN(C)C | COC(=O)CN[C]=O + CN(C)C[NH] | 4.204 |
| acetamido | CC(=O)NCNC(=O)NCN(C)C | CC(=O)NCN[C]=O + CN(C)C[NH] | 4.206 |
| benzyl | CN(C)CNC(=O)NCCc1ccccc1 | CN(C)C[NH] + O=[C]NCCc1ccccc1 | 4.239 |
| carboxy | CN(C)CNC(=O)NCC(=O)O | CN(C)C[NH] + O=[C]NCC(=O)O | 4.259 |
| chloro | CN(C)CNC(=O)NCCl | CN(C)C[NH] + O=[C]NCCl | 4.271 |
| trifluoromethyl | CN(C)CNC(=O)NCC(F)(F)F | CN(C)C[NH] + O=[C]NCC(F)(F)F | 4.272 |
| hydroxy | CN(C)CNC(=O)NCO | CN(C)C[NH] + O=[C]NCO | 4.290 |
| bromo | CN(C)CNC(=O)NCBr | CN(C)C[NH] + O=[C]NCBr | 4.311 |
| methylsulfonyl | CN(C)CNC(=O)NCS(C)(=O)=O | CN(C)C[NH] + CS(=O)(=O)CN[C]=O | 4.341 |

| substituent | molecule | product | bond dissociation enthalpy (eV) |
| --- | --- | --- | --- |
| dimethylamino | CC(=O)Nc1ccc(N(C)C)cc1 | CC(=O)Nc1[c]cc(N(C)C)cc1 + [H] | 4.878 |
| tert-butyl | CC(=O)Nc1ccc(C(C)(C)C)cc1 | CC(=O)Nc1[c]cc(C(C)(C)C)cc1 + [H] | 4.882 |
| isopropyl | CC(=O)Nc1ccc(C(C)C)cc1 | CC(=O)Nc1[c]cc(C(C)C)cc1 + [H] | 4.883 |
| silyl | CC(=O)Nc1ccc([SiH3])cc1 | CC(=O)Nc1[c]cc([SiH3])cc1 + [H] | 4.885 |
| methylthio | CSc1ccc(NC(C)=O)cc1 | CSc1c[c]c(NC(C)=O)cc1 + [H] | 4.886 |
| hydroxymethyl | CC(=O)Nc1ccc(CO)cc1 | CC(=O)Nc1[c]cc(CO)cc1 + [H] | 4.889 |
| cyclopropyl | CC(=O)Nc1ccc(C2CC2)cc1 | CC(=O)Nc1[c]cc(C2CC2)cc1 + [H] | 4.890 |
| methoxy | COc1ccc(NC(C)=O)cc1 | COc1c[c]c(NC(C)=O)cc1 + [H] | 4.891 |
| acetamido | CC(=O)Nc1ccc(NC(C)=O)cc1 | CC(=O)Nc1[c]cc(NC(C)=O)cc1 + [H] | 4.893 |
| carbamoyl | CC(=O)Nc1ccc(C(N)=O)cc1 | CC(=O)Nc1[c]cc(C(N)=O)cc1 + [H] | 4.901 |
| bromo | CC(=O)Nc1ccc(Br)cc1 | CC(=O)Nc1[c]cc(Br)cc1 + [H] | 4.902 |
| acetoxy | CC(=O)Nc1ccc(OC(C)=O)cc1 | CC(=O)Nc1[c]cc(OC(C)=O)cc1 + [H] | 4.905 |
| phosphono | CC(=O)Nc1ccc(P(=O)(O)O)cc1 | CC(=O)Nc1[c]cc(P(=O)(O)O)cc1 + [H] | 4.906 |
| methoxycarbonyl | COC(=O)c1ccc(NC(C)=O)cc1 | COC(=O)c1c[c]c(NC(C)=O)cc1 + [H] | 4.908 |
| methylsulfonyl | CC(=O)Nc1ccc(S(C)(=O)=O)cc1 | CC(=O)Nc1[c]cc(S(C)(=O)=O)cc1 + [H] | 4.916 |
| carboxy | CC(=O)Nc1ccc(C(=O)O)cc1 | CC(=O)Nc1[c]cc(C(=O)O)cc1 + [H] | 4.918 |
| trifluoromethyl | CC(=O)Nc1ccc(C(F)(F)F)cc1 | CC(=O)Nc1[c]cc(C(F)(F)F)cc1 + [H] | 4.922 |
| methylsulfonyloxy | CC(=O)Nc1ccc(OS(C)(=O)=O)cc1 | CC(=O)Nc1[c]cc(OS(C)(=O)=O)cc1 + [H] | 4.927 |
| nitro | CC(=O)Nc1ccc([N+](=O)[O-])cc1 | CC(=O)Nc1[c]cc([N+](=O)[O-])cc1 + [H] | 4.928 |
| cyano | CC(=O)Nc1ccc(C#N)cc1 | CC(=O)Nc1[c]cc(C#N)cc1 + [H] | 4.932 |